Calculated effects of one substituent (gas phase, 298.15 K, from a machine-learned potential, ±2 kJ/mol)

Bond dissociation enthalpy:

substituent	molecule	product	bond dissociation enthalpy (kJ/mol)
chloro	O=S(=O)(O)OCC(O)CCl	O=S(=O)(O)OC[C](O)CCl + [H]	387
fluoro	O=S(=O)(O)OCC(O)CF	O=S(=O)(O)OC[C](O)CF + [H]	390
trifluoromethyl	O=S(=O)(O)OCC(O)CC(F)(F)F	O=S(=O)(O)OC[C](O)CC(F)(F)F + [H]	392
cyano	N#CCC(O)COS(=O)(=O)O	N#CC[C](O)COS(=O)(=O)O + [H]	393
H	CC(O)COS(=O)(=O)O	C[C](O)COS(=O)(=O)O + [H]	395
cyclopropyl	O=S(=O)(O)OCC(O)CC1CC1	O=S(=O)(O)OC[C](O)CC1CC1 + [H]	396
vinyl	C=CCC(O)COS(=O)(=O)O	C=CC[C](O)COS(=O)(=O)O + [H]	396

substituent	molecule	product	bond dissociation enthalpy (kJ/mol)
dimethylamino	CN(C)N1CC(C2CC2)CC1=O	CN(C)N1C[C](C2CC2)CC1=O + [H]	396
formyl	O=CN1CC(C2CC2)CC1=O	O=CN1C[C](C2CC2)CC1=O + [H]	397
acetyl	CC(=O)N1CC(C2CC2)CC1=O	CC(=O)N1C[C](C2CC2)CC1=O + [H]	397
methoxycarbonyl	COC(=O)N1CC(C2CC2)CC1=O	COC(=O)N1C[C](C2CC2)CC1=O + [H]	397
hydroxymethyl	O=C1CC(C2CC2)CN1CO	O=C1C[C](C2CC2)CN1CO + [H]	398
bromo	O=C1CC(C2CC2)CN1Br	O=C1C[C](C2CC2)CN1Br + [H]	400
nitro	O=C1CC(C2CC2)CN1[N+](=O)[O-]	O=C1C[C](C2CC2)CN1[N+](=O)[O-] + [H]	400
hydroxy	O=C1CC(C2CC2)CN1O	O=C1C[C](C2CC2)CN1O + [H]	402

Proton affinity:

substituent	molecule	product	proton affinity (kJ/mol)
cyano	N#CC1CN1	N#CC1C[NH2+]1	832
carboxy	O=C(O)C1CN1	O=C(O)C1C[NH2+]1	886
cyanomethyl	N#CCC1CN1	N#CCC1C[NH2+]1	889
4-(trifluoromethyl)phenyl	FC(F)(F)c1ccc(C2CN2)cc1	FC(F)(F)c1ccc(C2C[NH2+]2)cc1	901
hydroxy	OC1CN1	OC1C[NH2+]1	904
carbamoyl	NC(=O)C1CN1	NC(=O)C1C[NH2+]1	912
dimethylphosphino	CP(C)C1CN1	CP(C)C1C[NH2+]1	930
acetamido	CC(=O)NC1CN1	CC(=O)NC1C[NH2+]1	933